Computed conformers (gas phase, atoms numbered as in the SMILES, hydrogens last, machine-learned potential, ±0.4 kJ/mol)

COC[Si@@](C)(CC(C)(C)C)[C@@]12CCO[C@@H]1C[C@@H](NO)[C@H]2CCO

conformer  shape                                                                                                                                relative energy (kJ/mol)
1          C1-O2-C3-Si4 -178°; O2-C3-Si4-C5 65°; C3-Si4-C6-C7 -138°; Si4-C6-C7-C8 -51°; C3-Si4-C11-C12 58°                                      0.00
2          C1-O2-C3-Si4 -179°; O2-C3-Si4-C5 -52°; C3-Si4-C6-C7 -164°; Si4-C6-C7-C8 161°; C3-Si4-C11-C12 169°                                    7.44
3          C1-O2-C3-Si4 179°; O2-C3-Si4-C5 -57°; C3-Si4-C6-C7 -176°; Si4-C6-C7-C8 -81°; C3-Si4-C11-C12 68°                                      8.30
4          C1-O2-C3-Si4 106°; O2-C3-Si4-C5 -64°; C3-Si4-C6-C7 -106°; Si4-C6-C7-C8 60°; C3-Si4-C11-C12 179°                                      8.59
5          C1-O2-C3-Si4 178°; O2-C3-Si4-C5 -157°; C3-Si4-C6-C7 -70°; Si4-C6-C7-C8 -77°; C3-Si4-C11-C12 -127°; hydrogen bond O19-H···O23 1.96 Å  8.63

COC[Si@@](C)(CC(C)(C)C)[C@@]12CCO[C@@H]1C[C@H](NO)[C@@H]2CCO

conformer  shape                                                                                                                                                              relative energy (kJ/mol)
1          C1-O2-C3-Si4 179°; O2-C3-Si4-C5 62°; C3-Si4-C6-C7 -86°; Si4-C6-C7-C8 169°; C3-Si4-C11-C12 75°                                                                      0.00
2          C1-O2-C3-Si4 -177°; O2-C3-Si4-C5 59°; C3-Si4-C6-C7 -127°; Si4-C6-C7-C8 61°; C3-Si4-C11-C12 -163°; hydrogen bond O19-H···O14 1.82 Å                                 3.30
3          C1-O2-C3-Si4 178°; O2-C3-Si4-C5 -147°; C3-Si4-C6-C7 -149°; Si4-C6-C7-C8 59°; C3-Si4-C11-C12 46°; hydrogen bond O23-H···O2 1.83 Å                                   5.18
4          C1-O2-C3-Si4 180°; O2-C3-Si4-C5 56°; C3-Si4-C6-C7 -42°; Si4-C6-C7-C8 76°; C3-Si4-C11-C12 -50°; hydrogen bond N18-H···O14 2.12 Å; hydrogen bond O19-H···O23 2.03 Å  10.32
5          C1-O2-C3-Si4 176°; O2-C3-Si4-C5 60°; C3-Si4-C6-C7 -39°; Si4-C6-C7-C8 -170°; C3-Si4-C11-C12 76°                                                                     14.94